**Isomers of C13H16S (computed, isolated molecules, 298.15 K, machine-learned potential, ±0.6 kcal/mol)**

isomer                           enthalpy above the lowest of these (kcal/mol)
c1ccc2c(c1)CC[C@@H]1CCS[C@H]1C2  0.0
C(=C\[C@@H]1CCCCS1)/c1ccccc1     16.4